Calculated vibrations (gas phase, harmonic)

**C[Si](C)(C)[C@H]1CN[C@H]2CCCC[C@H]2[C@H]1/N=N/[C@@H]1CC[C@@H]2SCN[C@@H]12, C18H34N4SSi**

Frequencies (harmonic, cm-1): 27, 34, 37, 53, 63, 77, 79, 100, 130, 133, 142, 146, 156, 159, 163, 180, 194, 199, 211, 221, 247, 275, 294, 299, 314, 325, 341, 357, 366, 408, 424, 433, 471, 478, 480, 507, 539, 580, 594, 626, 635, 636, 682, 689, 700, 702, 726, 738, 760, 769, 784, 794, 809, 820, 846, 851, 862, 862, 868, 879, 896, 907, 920, 932, 940, 958, 969, 993, 1015, 1023, 1030, 1036, 1049, 1059, 1065, 1071, 1095, 1104, 1116, 1120, 1128, 1150, 1163, 1170, 1174, 1182, 1199, 1205, 1217, 1239, 1249, 1261, 1279, 1283, 1285, 1287, 1290, 1291, 1294, 1305, 1315, 1320, 1328, 1331, 1336, 1350, 1351, 1356, 1360, 1371, 1374, 1385, 1390, 1395, 1400, 1415, 1419, 1453, 1456, 1457, 1465, 1470, 1474, 1483, 1484, 1487, 1492, 1495, 1495, 1500, 1505, 1509, 1514, 1594, 2973, 2990, 3007, 3010, 3012, 3012, 3019, 3020, 3023, 3024, 3027, 3035, 3040, 3043, 3045, 3056, 3064, 3070, 3072, 3084, 3086, 3095, 3100, 3102, 3105, 3106, 3107, 3112, 3121, 3126, 3131, 3152, 3492, 3500
Zero-point energy: 321.2 kcal/mol
Entropy at 298.15 K (vibrations below 60 cm^-1 counted as 60): 711.3 J/(mol K)
Rotational constants (GHz): 0.285, 0.148, 0.107

**C[Si](C)(C)[C@H]1CN[C@H]2OC[C@@](Cl)(CO)[C@H]21, C10H20ClNO2Si**

Frequencies (harmonic, cm-1): 52, 77, 96, 120, 143, 150, 158, 166, 175, 191, 202, 214, 217, 239, 247, 254, 289, 310, 346, 375, 424, 440, 490, 574, 586, 637, 681, 692, 699, 704, 749, 763, 766, 773, 815, 847, 862, 866, 882, 898, 912, 948, 974, 987, 1015, 1025, 1042, 1100, 1106, 1119, 1129, 1168, 1182, 1221, 1228, 1273, 1278, 1289, 1289, 1296, 1297, 1307, 1329, 1357, 1363, 1381, 1399, 1408, 1441, 1459, 1462, 1464, 1471, 1474, 1480, 1506, 1514, 1517, 1544, 2962, 3023, 3025, 3026, 3030, 3043, 3048, 3059, 3080, 3088, 3100, 3105, 3106, 3108, 3110, 3118, 3125, 3131, 3512, 3588
Zero-point energy: 186.3 kcal/mol
Entropy at 298.15 K (vibrations below 60 cm^-1 counted as 60): 544.2 J/(mol K)
Rotational constants (GHz): 0.691, 0.412, 0.341